## Calculated electron affinities of radicals (isolated molecules, 298.15 K, ±0.5 kcal/mol)

radical	anion	electron affinity (kcal/mol)
[CH2]C(=O)CC(N)CC(=O)O	[CH2-]C(=O)CC(N)CC(=O)O	62.1
CC(=O)[CH]C(N)CC(=O)O	CC(=O)[CH-]C(N)CC(=O)O	61.7
CC(=O)CC(N)[CH]C(=O)O	CC(=O)CC(N)[CH-]C(=O)O	50.1
CC(=O)CC(N)CC([O])=O	CC(=O)CC(N)CC(=O)[O-]	87.1
CSc1cc(C[O])on1	CSc1cc(C[O-])on1	58.2
[CH2]C(=O)Oc1cc2cccc(C(C)C)c2[nH]1	[CH2-]C(=O)Oc1cc2cccc(C(C)C)c2[nH]1	61.2
CC(=O)OC1=Cc2cccc(C(C)C)c2[N]1	CC(=O)Oc1cc2cccc(C(C)C)c2[n-]1	65.2